Geometry, computed (gas phase, Å, at the energy minimum):

COc1ccc(CF)[nH]1, C6H8FNO

17
COc1ccc(CF)[nH]1 C6H8FNO
H 0.071 -2.366 2.441
O 1.553 1.184 -0.816
H 1.198 1.078 -2.853
C -0.719 0.160 -0.973
H 1.379 -0.079 1.414
C -0.752 -1.674 2.261
C -1.393 -0.681 -0.036
H 2.247 2.393 -2.269
N 0.612 -0.200 0.778
F -0.818 -0.851 3.393
H -2.379 -1.098 -0.144
C -0.562 -0.884 1.034
H -1.685 -2.229 2.198
C 0.506 0.439 -0.417
C 1.349 1.820 -2.068
H 0.484 2.483 -2.023
H -1.088 0.505 -1.922

Rotational constants (GHz): 4.596, 0.865, 0.763

COc1ccc(N(C)C)[nH]1, C7H12N2O

22
COc1ccc(N(C)C)[nH]1 C7H12N2O
O 0.671 -2.798 -0.427
C -1.082 0.131 0.673
C -0.043 2.839 0.931
H -1.885 -1.974 0.787
C 0.106 -1.631 -0.052
N 0.835 -0.493 -0.261
H 0.498 3.783 0.920
C 0.869 2.353 -1.229
H -1.055 3.017 0.542
H 1.410 1.616 -1.818
H -0.119 2.486 1.957
H -1.876 0.731 1.081
C -1.091 -1.301 0.520
H 1.806 -0.481 -0.509
N 0.690 1.871 0.137
H -0.369 -4.008 0.891
H 1.453 3.272 -1.208
C 0.115 0.592 0.198
H 0.402 -4.791 -0.511
H -1.090 -3.842 -0.727
H -0.092 2.551 -1.720
C -0.153 -3.922 -0.175

Rotational constants (GHz): 3.818, 0.716, 0.633

COc1ccc(P(C)C)[nH]1, C7H12NOP

22
COc1ccc(P(C)C)[nH]1 C7H12NOP
H -0.469 0.073 -3.352
H 2.032 -2.087 -1.287
H -2.109 -0.496 0.475
H -2.053 2.554 3.833
N -1.200 -0.070 0.504
H 0.306 -1.401 -3.944
H 1.068 1.968 1.666
C 0.241 -0.713 -3.101
O -1.731 1.305 2.286
C 1.117 -2.677 -1.320
C 0.487 1.236 1.136
H 1.199 -3.418 -2.116
C 0.905 0.430 0.038
P -0.359 -1.627 -1.624
H 0.998 -3.201 -0.373
H -0.387 1.933 3.730
H 1.880 0.442 -0.419
H -0.939 3.192 2.598
H 1.220 -0.265 -2.929
C -1.239 2.307 3.161
C -0.145 -0.375 -0.345
C -0.822 0.888 1.384

Rotational constants (GHz): 3.201, 0.538, 0.524